Computed reaction thermochemistry (isolated molecules, 298.15 K, ±4 kJ/mol):

reaction,ΔH (kJ/mol)
CC(C)(C)c1cccc(C(=O)OCS)c1 + chlorine (ClCl) = CC(C)(CCl)c1cccc(C(=O)OCS)c1 + hydrogen chloride (Cl),-118
CC(C)(C)c1cccc(C(=O)OCS)c1 + chlorine (ClCl) = CC(C)(C)c1cccc(C(=O)OC(S)Cl)c1 + hydrogen chloride (Cl),-107
CC(C)(C)c1cccc(C(=O)OCS)c1 + water (O) = CC(C)(C)c1cccc(C(=O)O)c1 + OCS,14
CC(C)(C)c1cccc(C(=O)OCS)c1 + chlorine (ClCl) = CC(C)(C)c1cc(Cl)cc(C(=O)OCS)c1 + hydrogen chloride (Cl),-122
CC(C)(C)c1cccc(C(=O)OC[N+](=O)[O-])c1 + chlorine (ClCl) = CC(C)(C)c1cc(C(=O)OC[N+](=O)[O-])ccc1Cl + hydrogen chloride (Cl),-108
CC(C)(C)c1cccc(C(=O)OC[N+](=O)[O-])c1 + water (O) = CC(C)(C)c1cccc(C(=O)O)c1 + O=[N+]([O-])CO,0
CC(C)(C)c1cccc(C(=O)OC[N+](=O)[O-])c1 + 3 hydrogen ([H][H]) = CC(C)(C)c1cccc(C(=O)OCN)c1 + 2 water (O),-469
CC(C)(C)c1cccc(C(=O)OC[N+](=O)[O-])c1 + chlorine (ClCl) = CC(C)(C)c1cccc(C(=O)OC(Cl)[N+](=O)[O-])c1 + hydrogen chloride (Cl),-98
CC(C)COC(=O)c1cccc(Br)c1 + nitric acid (O[N+](=O)[O-]) = CC(C)COC(=O)c1cccc(Br)c1[N+](=O)[O-] + water (O),-87
CC(C)COC(=O)c1cccc(Br)c1 + chlorine (ClCl) = CC(C)COC(=O)c1cccc(Br)c1Cl + hydrogen chloride (Cl),-92
CC(C)COC(=O)c1cccc(Br)c1 + chlorine (ClCl) = CC(C)COC(=O)c1ccc(Cl)c(Br)c1 + hydrogen chloride (Cl),-114
CC(C)COC(=O)c1cccc(Br)c1 + chlorine (ClCl) = CC(CCl)COC(=O)c1cccc(Br)c1 + hydrogen chloride (Cl),-121
CC(C)COC(=O)c1cccc(C(C)C)c1 + nitric acid (O[N+](=O)[O-]) = CC(C)COC(=O)c1cc(C(C)C)cc([N+](=O)[O-])c1 + water (O),-128
CC(C)COC(=O)c1cccc(C(C)C)c1 + chlorine (ClCl) = CC(C)COC(=O)c1cc(Cl)cc(C(C)C)c1 + hydrogen chloride (Cl),-123
CC(C)COC(=O)c1cccc(C(C)C)c1 + methane (C) = CC(C)COC=O + Cc1cccc(C(C)C)c1,44
CC(C)COC(=O)c1cccc(C(C)C)c1 + chlorine (ClCl) = CC(C)COC(=O)c1cccc(C(C)(C)Cl)c1 + hydrogen chloride (Cl),-130
CC(C)COC(=O)c1cccc(C(F)(F)F)c1 + chlorine (ClCl) = CC(C)COC(=O)c1cccc(C(F)(F)F)c1Cl + hydrogen chloride (Cl),-85
CC(C)COC(=O)c1cccc(C(F)(F)F)c1 + chlorine (ClCl) = CC(C)C(Cl)OC(=O)c1cccc(C(F)(F)F)c1 + hydrogen chloride (Cl),-127
CC(C)COC(=O)c1cccc(C(F)(F)F)c1 + nitric acid (O[N+](=O)[O-]) = CC(C)COC(=O)c1cc([N+](=O)[O-])cc(C(F)(F)F)c1 + water (O),-116
CC(C)COC(=O)c1cccc(C(F)(F)F)c1 + methane (C) = CC(C)COC=O + Cc1cccc(C(F)(F)F)c1,39
CC(C)COC(=O)c1cccc(C2CC2)c1 + hydrogen ([H][H]) = CC(C)COC(=O)c1cccc(C(C)C)c1,-153
CC(C)COC(=O)c1cccc(C2CC2)c1 + nitric acid (O[N+](=O)[O-]) = CC(C)COC(=O)c1cc(C2CC2)ccc1[N+](=O)[O-] + water (O),-99
CC(C)COC(=O)c1cccc(C2CC2)c1 + nitric acid (O[N+](=O)[O-]) = CC(C)COC(=O)c1ccc([N+](=O)[O-])c(C2CC2)c1 + water (O),-112
CC(C)COC(=O)c1cccc(C2CC2)c1 + chlorine (ClCl) = CC(CCl)COC(=O)c1cccc(C2CC2)c1 + hydrogen chloride (Cl),-121